**Bond lengths and angles of OCCc1ccc(/N=C\c2cc(C(F)F)co2)nc1, computed (isolated molecules, atoms numbered as in the SMILES, hydrogens last)**

bond: length (Å)
O1-C2: 1.415
C2-C3: 1.526
C3-C4: 1.501
C4:C5: 1.398
C5:C6: 1.382
C6:C7: 1.399
C7-N8: 1.406
N8=C9: 1.275
C9-C10: 1.454
C10:C11: 1.365
C11:C12: 1.425
C12-C13: 1.484
C13-F14: 1.360
C13-F15: 1.358
C12:C16: 1.358
C16:O17: 1.347
C7:N18: 1.329
N18:C19: 1.340
C19:C4: 1.391
O17:C10: 1.371

angle: value (degrees)
O1-C2-C3: 112.3
C2-C3-C4: 111.6
C3-C4-C5: 121.8
C3-C4-C19: 121.4
C5-C4-C19: 116.7
C4-C5-C6: 119.9
C5-C6-C7: 118.2
C6-C7-N8: 119.2
C6-C7-N18: 123.4
N8-C7-N18: 117.4
C7-N8-C9: 119.8
N8-C9-C10: 128.5
C9-C10-C11: 136.6
C9-C10-O17: 113.7